Bond strengths, calculated (isolated molecules, 298.15 K, ±2 kJ/mol)

O=C(CCl)CCO:

bond: radicals formed; bond dissociation enthalpy (kJ/mol)
C-C: O=[C]CCO + [CH2]Cl; 337
C-Cl: [CH2]C(=O)CCO + [Cl] (chlorine atom); 317
C-C: O=[C]CCl + [CH2]CO; 361
C-C: [CH2]C(=O)CCl + [CH2]O; 345
C-O: [CH2]CC(=O)CCl + [OH] (hydroxyl radical); 401
C-H: O=C([CH]Cl)CCO + [H] (hydrogen atom); 373
C-H: O=C([CH]CO)CCl + [H] (hydrogen atom); 390
C-H: O=C(CCl)C[CH]O + [H] (hydrogen atom); 398
O-H: [O]CCC(=O)CCl + [H] (hydrogen atom); 449

O=C(CF)CC(O)C1CO1:

C-C: O=[C]CC(O)C1CO1 + [CH2]F; 351
C-F: [CH2]C(=O)CC(O)C1CO1 + [F] (fluorine atom); 436
C-C: O=[C]CF + [CH2]C(O)C1CO1; 362
C-C: [CH2]C(=O)CF + O[CH]C1CO1; 327
C-O: O=C(CF)C[CH]C1CO1 + [OH] (hydroxyl radical); 393
C-C: O=C(CF)C[CH]O + [CH]1CO1; 388
C-H: O=C([CH]F)CC(O)C1CO1 + [H] (hydrogen atom); 382
C-H: O=C([CH]C(O)C1CO1)CF + [H] (hydrogen atom); 391
C-H: O=C(CF)C[C](O)C1CO1 + [H] (hydrogen atom); 387
O-H: [O]C(CC(=O)CF)C1CO1 + [H] (hydrogen atom); 455
C-H: O=C(CF)CC(O)[C]1CO1 + [H] (hydrogen atom); 435
C-H: O=C(CF)CC(O)C1[CH]O1 + [H] (hydrogen atom); 438

O=C(CO)CC(O)S:

C-C: O=[C]CC(O)S + [CH2]O; 349
C-O: [CH2]C(=O)CC(O)S + [OH] (hydroxyl radical); 374
C-C: O=[C]CO + [CH2]C(O)S; 360
C-C: [CH2]C(=O)CO + O[CH]S; 328
C-O: O=C(CO)C[CH]S + [OH] (hydroxyl radical); 378
C-S: O=C(CO)C[CH]O + [SH] (sulfanyl radical); 294
C-H: O=C([CH]O)CC(O)S + [H] (hydrogen atom); 332
O-H: [O]CC(=O)CC(O)S + [H] (hydrogen atom); 452
C-H: O=C([CH]C(O)S)CO + [H] (hydrogen atom); 389
C-H: O=C(CO)C[C](O)S + [H] (hydrogen atom); 384
O-H: [O]C(S)CC(=O)CO + [H] (hydrogen atom); 438
S-H: O=C(CO)CC(O)[S] + [H] (hydrogen atom); 367

O=C(CS)CC(O)c1ccncc1:

C-C: O=[C]CC(O)c1ccncc1 + [CH2]S; 327
C-S: [CH2]C(=O)CC(O)c1ccncc1 + [SH] (sulfanyl radical); 284
C-C: O=[C]CS + [CH2]C(O)c1ccncc1; 366
C-C: [CH2]C(=O)CS + O[CH]c1ccncc1; 296
C-O: O=C(CS)C[CH]c1ccncc1 + [OH] (hydroxyl radical); 360
C-C: O=C(CS)C[CH]O + [c]1ccncc1; 412
C-H: O=C([CH]S)CC(O)c1ccncc1 + [H] (hydrogen atom); 340
S-H: O=C(C[S])CC(O)c1ccncc1 + [H] (hydrogen atom); 369
C-H: O=C([CH]C(O)c1ccncc1)CS + [H] (hydrogen atom); 395
C-H: O=C(CS)C[C](O)c1ccncc1 + [H] (hydrogen atom); 345
O-H: [O]C(CC(=O)CS)c1ccncc1 + [H] (hydrogen atom); 455
C-H: O=C(CS)CC(O)c1[c]cncc1 + [H] (hydrogen atom); 469
C-H: O=C(CS)CC(O)c1c[c]ncc1 + [H] (hydrogen atom); 449